# Electron affinities of radicals (computed, isolated molecules, 298.15 K, machine-learned potential, ±2 kJ/mol)

radical: anion | electron affinity (kJ/mol)
- CC(=O)NN1CC[C](C(N)=O)CC1=O: CC(=O)NN1CC[C-](C(N)=O)CC1=O | 190
- CC(=O)NN1CCC(C(N)=O)[CH]C1=O: CC(=O)NN1CCC(C(N)=O)[CH-]C1=O | 204
- [CH2]C(=O)NN1CCC(C(N)=O)CC1=O: [CH2-]C(=O)NN1CCC(C(N)=O)CC1=O | 238
- CC(=O)[N]N1CCC(C(N)=O)CC1=O: CC(=O)[N-]N1CCC(C(N)=O)CC1=O | 297
- C#Cc1cc(C([NH])=O)cc(C(=O)OC)c1: C#Cc1cc(C([NH-])=O)cc(C(=O)OC)c1 | 325
- CC(=O)NN1CCC(C([NH])=O)CC1=O: CC(=O)NN1CCC(C([NH-])=O)CC1=O | 326
- [C]#Cc1cc(C(N)=O)cc(C(=O)OC)c1: [C-]#Cc1cc(C(N)=O)cc(C(=O)OC)c1 | 345